Deprotonation enthalpies of O=C(S)CCO, calculated (gas phase, 298.15 K, ±0.4 kcal/mol)

| ion formed | atom | deprotonation enthalpy (kcal/mol) |
| --- | --- | --- |
| O=C([S-])CCO | S | 329.0 |
| O=C(S)[CH-]CO | C | 352.4 |